# Conformers, calculated (isolated molecules, atoms numbered as in the SMILES, hydrogens last, from a machine-learned potential, ±0.4 kJ/mol)

## O=C(Oc1cnc2ncncc2c1B(O)O)[C@H]1CCNCN1

conformer: shape | relative energy (kJ/mol)
- 1: O1-C2-O3-C4 1°; C2-O3-C4-C5 -65°; C12-C13-B14-O15 -157°; C13-B14-O15-H26 -3°; C13-B14-O16-H27 179°; C2 on C17 equatorial | 0.00
- 2: O1-C2-O3-C4 -8°; C2-O3-C4-C5 -96°; C12-C13-B14-O15 -152°; C13-B14-O15-H26 -1°; C13-B14-O16-H27 179°; C2 on C17 equatorial | 3.87
- 3: O1-C2-O3-C4 6°; C2-O3-C4-C5 -119°; C12-C13-B14-O15 44°; C13-B14-O15-H26 9°; C13-B14-O16-H27 -3°; C2 on C17 equatorial | 22.65
- 4: O1-C2-O3-C4 4°; C2-O3-C4-C5 -74°; C12-C13-B14-O15 -134°; C13-B14-O15-H26 -176°; C13-B14-O16-H27 179°; C2 on C17 equatorial | 23.31
- 5: O1-C2-O3-C4 4°; C2-O3-C4-C5 69°; C12-C13-B14-O15 138°; C13-B14-O15-H26 -179°; C13-B14-O16-H27 -179°; C2 on C17 equatorial | 26.61

## CS(=O)(=O)[C@H]1CCC[C@H](C=O)O1

- 1: C1-S2-C5-C6 174°; C8-C9-C10-O11 45°; S2 on C5 axial; C10 on C9 equatorial | 0.00
- 2: C1-S2-C5-C6 -176°; C8-C9-C10-O11 -124°; S2 on C5 equatorial; C10 on C9 axial | 5.38
- 3: C1-S2-C5-C6 -174°; C8-C9-C10-O11 28°; S2 on C5 equatorial; C10 on C9 axial | 7.78
- 4: C1-S2-C5-C6 178°; C8-C9-C10-O11 28° | 11.60
- 5: C1-S2-C5-C6 74°; C8-C9-C10-O11 39°; S2 on C5 axial; C10 on C9 equatorial | 15.98

## C=C(C)[C@H]1C=CC2=CC=C[C@@H]21

- 1: C1-C2-C4-C5 -14° | 0.00
- 2: C1-C2-C4-C5 -123° | 2.96

## CC(=O)c1cnccc1S

- 1: C1-C2-C4-C5 0°; C8-C9-S10-H17 180° | 0.00
- 2: C1-C2-C4-C5 151°; C8-C9-S10-H17 6° | 17.38